Geometry and vibrations, computed (isolated molecules, Å, at the energy minimum):

OB(O)[C@]12C[C@H]1C[C@@H](C(F)(F)F)CN2, C7H11BF3NO2:

Frequencies (harmonic, cm-1): 25, 66, 82, 100, 127, 186, 223, 248, 290, 328, 342, 412, 437, 446, 479, 511, 537, 564, 578, 620, 665, 684, 711, 721, 771, 825, 850, 873, 903, 930, 979, 1002, 1020, 1029, 1056, 1072, 1079, 1108, 1123, 1138, 1172, 1210, 1215, 1247, 1276, 1298, 1309, 1328, 1354, 1392, 1394, 1426, 1430, 1455, 1488, 1498, 1500, 1506, 3057, 3060, 3075, 3115, 3117, 3130, 3174, 3229, 3544, 3754, 3862
Zero-point energy: 122.6 kcal/mol
Entropy at 298.15 K (vibrations below 60 cm^-1 counted as 60): 468.5 J/(mol K)
Rotational constants (GHz): 1.467, 0.376, 0.347

25
OB(O)[C@]12C[C@H]1C[C@@H](C(F)(F)F)CN2
F -2.84 1.66 1.99
C -1.42 0.53 0.48
H 1.82 -3.74 -1.09
H 2.92 -0.86 0.87
C -0.24 0.57 1.45
F -3.43 1.63 -0.09
H -1.32 1.44 -1.51
H -2.00 -0.37 0.66
H -1.36 -0.31 -1.52
C 1.11 -0.54 -0.38
H -0.60 0.46 2.47
H 0.60 -1.48 1.57
H 2.40 0.89 0.74
C -0.94 0.55 -1.00
H 0.86 -1.00 -2.79
F -1.78 2.87 0.55
C -2.37 1.67 0.73
C 2.12 -0.16 0.68
B 1.31 -1.87 -1.16
O 1.71 -2.99 -0.50
H 0.91 1.42 -0.95
O 1.09 -1.90 -2.50
H 0.24 1.55 1.39
C 0.74 -0.52 1.10
N 0.51 0.52 -1.17

OB(O)[C@]12C[C@@H]1C[C@@H](C(F)(F)F)CN2, C7H11BF3NO2:

Frequencies (harmonic, cm-1): 55, 68, 72, 131, 154, 170, 274, 276, 303, 335, 357, 382, 416, 447, 483, 494, 506, 533, 573, 580, 599, 670, 694, 698, 793, 829, 850, 863, 894, 910, 967, 992, 1001, 1016, 1029, 1062, 1068, 1070, 1120, 1163, 1176, 1204, 1216, 1228, 1275, 1302, 1314, 1329, 1339, 1380, 1400, 1406, 1420, 1465, 1484, 1504, 1510, 1523, 3053, 3064, 3072, 3111, 3113, 3128, 3131, 3220, 3539, 3854, 3894
Zero-point energy: 122.3 kcal/mol
Entropy at 298.15 K (vibrations below 60 cm^-1 counted as 60): 465.0 J/(mol K)
Rotational constants (GHz): 1.156, 0.461, 0.445

25
OB(O)[C@]12C[C@@H]1C[C@@H](C(F)(F)F)CN2
C -2.58 -0.51 -0.74
H -0.59 -0.99 -1.07
H 2.00 -1.78 1.30
H -1.69 -0.46 1.67
C 0.21 0.52 1.35
O 2.08 -0.72 -1.69
O 2.20 -1.82 0.36
C -0.80 -0.56 1.06
F -2.87 -0.38 -2.04
B 1.85 -0.70 -0.34
F -2.94 -1.74 -0.38
H -1.37 1.89 -0.45
H 1.21 1.49 -1.58
H 2.49 -1.54 -1.97
H 1.78 1.83 2.09
C -1.12 -0.26 -0.46
H -0.43 -1.57 1.15
H -0.93 1.23 -2.01
C 1.63 0.83 1.72
C -0.72 1.17 -0.95
C 1.24 0.61 0.25
H -0.31 1.47 1.38
N 0.70 1.56 -0.71
F -3.38 0.34 -0.08
H 2.32 0.10 2.12

CC(=O)CC[C@H](CO)CCO, C8H16O3:

Frequencies (harmonic, cm-1): 40, 46, 55, 92, 102, 133, 181, 202, 250, 266, 288, 316, 372, 403, 421, 464, 523, 534, 603, 703, 751, 793, 846, 867, 912, 945, 978, 996, 1015, 1045, 1083, 1100, 1108, 1126, 1140, 1158, 1202, 1220, 1263, 1274, 1308, 1328, 1346, 1370, 1387, 1389, 1400, 1404, 1421, 1428, 1466, 1472, 1475, 1480, 1495, 1499, 1509, 1515, 1766, 2976, 2994, 3015, 3028, 3042, 3044, 3050, 3066, 3074, 3078, 3112, 3114, 3122, 3164, 3712, 3842
Zero-point energy: 149.7 kcal/mol
Entropy at 298.15 K (vibrations below 60 cm^-1 counted as 60): 475.4 J/(mol K)
Rotational constants (GHz): 1.667, 0.598, 0.526

27
CC(=O)CC[C@H](CO)CCO
H -0.73 -1.42 -0.77
H 2.31 1.52 -2.93
H 1.31 -0.91 1.52
C 1.68 -0.19 -1.83
C -1.11 -0.94 0.13
H 1.88 0.61 0.89
H -1.06 -1.69 0.93
H -0.23 0.96 -0.34
O -1.71 1.83 1.61
C -0.19 0.23 0.49
C 1.26 -0.25 0.66
H 2.90 -1.16 -0.38
C -0.58 0.99 1.75
H 1.36 -1.95 -0.70
O -3.33 -0.29 1.02
H 2.07 1.81 -1.20
C 1.84 -0.99 -0.56
C -2.57 -0.61 -0.15
O 0.94 -0.57 -2.72
C 2.44 1.10 -1.94
H -2.64 0.27 -0.79
H -0.73 0.28 2.57
H -2.48 1.26 1.54
H 3.50 0.94 -1.74
H -3.04 -1.44 -0.67
H 0.24 1.65 2.04
H -3.35 -1.06 1.58

C[C@H]1C[N@@]1CC#N, C5H8N2:

Frequencies (harmonic, cm-1): 66, 139, 193, 280, 314, 368, 427, 451, 561, 772, 792, 910, 936, 972, 1018, 1050, 1067, 1119, 1154, 1182, 1201, 1268, 1332, 1374, 1410, 1437, 1486, 1505, 1514, 1519, 2302, 3016, 3048, 3095, 3107, 3120, 3128, 3159, 3212
Zero-point energy: 78.6 kcal/mol
Entropy at 298.15 K (vibrations below 60 cm^-1 counted as 60): 351.0 J/(mol K)
Rotational constants (GHz): 4.902, 1.964, 1.588

15
C[C@H]1C[N@@]1CC#N
C 1.32 -0.52 0.74
H 1.81 -0.73 1.69
N -1.11 -0.09 -0.09
C -0.97 0.63 1.18
C -0.09 -0.40 -2.23
C -0.17 -0.59 0.92
H -0.43 1.57 1.15
H -1.35 1.18 -1.71
H -0.52 -1.51 1.36
N 0.30 -1.18 -2.99
C -0.56 0.58 -1.25
H 0.27 1.26 -1.03
H 1.66 0.46 0.42
H -1.84 0.61 1.82
H 1.67 -1.26 0.02

C#CNS(=O)(=O)[C@H]1CN[C@H]2NCCC[C@H]2C1, C10H17N3O2S:

Frequencies (harmonic, cm-1): 28, 41, 57, 109, 123, 130, 167, 195, 234, 245, 271, 305, 326, 351, 387, 391, 435, 439, 446, 471, 476, 531, 535, 571, 588, 617, 658, 687, 740, 789, 805, 835, 862, 888, 895, 898, 925, 960, 988, 1026, 1044, 1072, 1104, 1107, 1114, 1135, 1153, 1173, 1186, 1200, 1202, 1208, 1248, 1267, 1297, 1301, 1318, 1331, 1351, 1364, 1366, 1366, 1381, 1392, 1397, 1404, 1422, 1440, 1475, 1488, 1496, 1504, 1507, 1510, 1530, 2207, 2948, 2993, 3014, 3033, 3036, 3044, 3047, 3060, 3068, 3086, 3094, 3097, 3129, 3470, 3535, 3545, 3594
Zero-point energy: 174.8 kcal/mol
Entropy at 298.15 K (vibrations below 60 cm^-1 counted as 60): 517.4 J/(mol K)
Rotational constants (GHz): 0.955, 0.285, 0.260

33
C#CNS(=O)(=O)[C@H]1CN[C@H]2NCCC[C@H]2C1
H 2.32 -1.29 0.33
C -0.15 1.51 -0.31
H -0.90 2.85 -4.86
C 0.84 1.65 0.85
C -0.34 -2.34 -0.10
C 0.59 -3.26 0.68
H -1.47 -0.02 -1.09
O -2.25 2.53 0.89
C 0.31 -0.97 -0.35
C -1.81 2.66 -2.79
C 1.44 -0.73 0.66
H 1.58 -0.80 2.67
N -2.33 2.58 -1.55
H 1.30 2.64 0.85
H -3.12 1.97 -1.40
C -0.77 0.12 -0.27
H 0.36 1.70 -1.26
C -1.31 2.74 -3.88
H 2.52 0.86 0.02
H 0.29 1.53 1.79
H 0.14 -4.24 0.82
H 1.86 -3.06 2.41
H -1.26 -2.20 0.49
O -0.70 4.04 -0.35
C 0.92 -2.65 2.05
N 1.89 0.65 0.78
N 0.97 -1.18 1.96
H 0.14 -2.92 2.77
H -0.64 -2.80 -1.04
H 1.51 -3.42 0.11
S -1.37 2.79 -0.20
H -1.31 0.02 0.67
H 0.75 -0.95 -1.35

C#CNS(=O)(=O)[C@H]1CN[C@@H]2NCCC[C@H]2C1, C10H17N3O2S:

Frequencies (harmonic, cm-1): 29, 42, 71, 123, 127, 143, 173, 231, 250, 267, 283, 323, 357, 360, 374, 389, 424, 440, 446, 455, 478, 522, 534, 542, 566, 594, 634, 689, 781, 809, 832, 854, 870, 882, 894, 902, 935, 946, 992, 1048, 1066, 1095, 1106, 1107, 1124, 1136, 1159, 1169, 1172, 1196, 1206, 1216, 1252, 1259, 1297, 1304, 1322, 1337, 1344, 1358, 1366, 1371, 1380, 1386, 1396, 1401, 1427, 1440, 1472, 1486, 1489, 1494, 1500, 1505, 1514, 2208, 2897, 2944, 3006, 3016, 3030, 3042, 3045, 3055, 3069, 3082, 3090, 3094, 3127, 3471, 3498, 3521, 3594
Zero-point energy: 174.8 kcal/mol
Entropy at 298.15 K (vibrations below 60 cm^-1 counted as 60): 511.2 J/(mol K)
Rotational constants (GHz): 0.958, 0.271, 0.247

33
C#CNS(=O)(=O)[C@H]1CN[C@@H]2NCCC[C@H]2C1
C -0.02 2.33 0.17
N -2.97 -2.29 0.96
H 1.81 3.01 -1.81
C 1.29 0.52 -0.93
O -2.68 -2.07 -1.46
H 3.17 1.01 -1.45
H -0.16 -1.82 0.94
S -1.95 -2.55 -0.33
C 0.30 0.84 0.18
C -2.57 -2.55 2.22
H -0.70 2.58 0.99
N 1.67 -0.89 -0.98
H 2.18 -1.11 -0.13
C -0.55 -1.50 -0.03
H 0.79 0.59 1.12
H 0.83 -2.79 -1.09
H 1.05 4.21 0.17
O -1.50 -3.90 -0.25
H 0.06 -1.57 -2.09
H -1.87 -3.05 4.31
C -2.18 -2.80 3.33
C 2.23 2.73 -0.83
C 1.26 3.15 0.26
H 3.18 3.26 -0.73
H -0.54 2.58 -0.76
H 1.73 2.98 1.23
H -1.64 0.16 0.84
C 0.51 -1.75 -1.12
C -0.95 -0.03 0.02
H 0.80 0.74 -1.90
H -3.63 -1.55 0.80
H -1.46 0.23 -0.91
N 2.50 1.30 -0.75